**Geometry and vibrations (calculated, isolated molecules, Å, at the energy minimum)**

**O=C(N[C@H]1NC[C@@H]2CCN(CCO)[C@H]21)c1ccccc1, C15H21N3O2**

Frequencies (harmonic, cm-1): 20, 33, 42, 65, 108, 123, 133, 151, 177, 189, 200, 213, 250, 267, 304, 360, 399, 409, 412, 428, 451, 494, 507, 523, 544, 573, 615, 625, 639, 666, 689, 704, 725, 780, 811, 816, 864, 868, 898, 908, 915, 948, 958, 974, 983, 990, 996, 1012, 1018, 1032, 1048, 1059, 1087, 1093, 1101, 1102, 1127, 1139, 1155, 1165, 1175, 1184, 1196, 1200, 1212, 1229, 1252, 1262, 1274, 1298, 1299, 1304, 1328, 1333, 1347, 1352, 1366, 1372, 1387, 1393, 1408, 1420, 1425, 1452, 1468, 1480, 1484, 1504, 1511, 1526, 1528, 1533, 1566, 1627, 1652, 1698, 2918, 2938, 3002, 3006, 3010, 3020, 3056, 3062, 3063, 3069, 3090, 3116, 3162, 3176, 3186, 3197, 3207, 3214, 3594, 3642, 3660
Zero-point energy: 222.0 kcal/mol
Entropy at 298.15 K (vibrations below 60 cm^-1 counted as 60): 562.2 J/(mol K)
Rotational constants (GHz): 0.564, 0.211, 0.199

41
O=C(N[C@H]1NC[C@@H]2CCN(CCO)[C@H]21)c1ccccc1
C 2.2426 -0.6921 -1.6431
C -3.2200 -3.1393 2.6793
C -1.8809 -1.6076 1.3867
N -1.2177 2.4084 -0.8742
N 1.8584 0.4072 -0.7669
H 0.8122 2.2367 0.6677
H -0.2274 -0.7097 2.4360
C -1.3604 -2.0063 3.7093
H 0.1055 3.8227 -1.8284
H 3.5193 1.0341 0.3899
C -1.6180 -0.9619 0.0636
C -1.0857 -1.3650 2.5066
C 1.1934 -1.7653 -1.8246
H 3.7612 1.1825 -1.3496
H 0.7658 -2.0280 -0.8537
H -1.1359 0.5445 -1.9078
H -0.3751 4.2146 -0.1651
H -0.6677 -1.5114 -2.3065
C -0.1216 3.4015 -0.8434
H 2.5316 -0.3220 -2.6404
H -3.5278 -2.7042 0.5890
H 2.9448 3.3512 0.2751
H -4.0481 -3.8304 2.7456
C 0.8082 1.2932 -1.2273
H 0.9484 1.5756 -2.2855
H -0.9033 0.6798 1.0068
C -0.6944 1.0445 -1.0540
H 3.1260 -1.1550 -1.1982
O -1.9409 -1.5224 -0.9845
H 1.6836 -2.6566 -2.2270
O 0.1885 -1.3360 -2.7233
C -2.4318 -2.8877 3.7986
C 3.0293 1.3064 -0.5450
H -2.6453 -3.3844 4.7344
C 1.0132 2.5261 -0.3694
C -2.9402 -2.5093 1.4742
H -1.9487 2.6312 -1.5304
H -0.7328 -1.8255 4.5702
N -1.0150 0.2402 0.1104
H 2.7083 3.2576 -1.4721
C 2.4987 2.7621 -0.5232

**O=C(N[C@H]1NC[C@@H]2CCN(CCO)[C@@H]21)c1ccccc1, C15H21N3O2**

Frequencies (harmonic, cm-1): 30, 34, 47, 66, 70, 91, 107, 142, 166, 208, 220, 228, 251, 294, 336, 372, 380, 410, 417, 427, 469, 495, 516, 542, 563, 590, 602, 625, 684, 701, 719, 723, 776, 803, 814, 838, 862, 864, 891, 908, 919, 942, 948, 972, 983, 991, 996, 1008, 1013, 1018, 1046, 1048, 1053, 1091, 1096, 1097, 1103, 1135, 1148, 1164, 1175, 1187, 1195, 1200, 1208, 1237, 1240, 1245, 1266, 1288, 1300, 1308, 1322, 1327, 1331, 1347, 1351, 1356, 1367, 1371, 1391, 1396, 1416, 1452, 1462, 1480, 1488, 1494, 1508, 1512, 1522, 1541, 1547, 1629, 1652, 1723, 2946, 2980, 3034, 3043, 3056, 3057, 3072, 3086, 3089, 3093, 3106, 3110, 3116, 3179, 3187, 3197, 3207, 3214, 3536, 3622, 3738
Zero-point energy: 222.4 kcal/mol
Entropy at 298.15 K (vibrations below 60 cm^-1 counted as 60): 566.8 J/(mol K)
Rotational constants (GHz): 0.651, 0.190, 0.162

41
O=C(N[C@H]1NC[C@@H]2CCN(CCO)[C@@H]21)c1ccccc1
H 4.8068 -3.2690 -2.4050
C -2.9960 2.2845 -0.1736
C 2.7294 -1.3647 -0.5207
H -1.7196 0.0140 2.5425
C 3.6526 -0.8948 0.4134
C -2.3334 2.7756 1.0964
O 0.5692 -1.1161 -1.4835
H -3.8215 0.6310 -1.8421
H 5.6977 -0.9096 1.0559
H 2.4263 -2.5524 -2.2640
H -0.8438 2.0369 3.2010
H -2.3291 3.8598 1.1889
C -0.4093 1.5718 2.3180
H 0.6742 1.6663 2.3900
H -0.4664 1.0746 -0.8649
C -2.8135 -1.2109 -1.4744
H 3.3482 -0.2037 1.1877
N -2.5013 0.9144 -0.2810
H -4.0847 2.2910 -0.1369
C 4.9853 -1.2828 0.3342
H -3.5550 -0.9287 0.2602
H -0.2219 2.9157 0.6075
C 5.4010 -2.1423 -0.6767
H -1.1983 -1.1282 0.6634
C -1.0700 0.9750 0.0418
H -2.1206 0.6346 -2.3529
C 1.2807 -0.9904 -0.4967
N -0.7517 0.1422 2.2759
H -1.7929 -1.5800 -1.3653
O -3.6319 -1.6333 -0.3943
H 6.4368 -2.4454 -0.7355
C -2.8165 0.3037 -1.5703
N 0.8081 -0.4947 0.6765
C -0.9205 2.1818 1.0054
H 1.3177 -0.6905 1.5218
C 3.1544 -2.2138 -1.5412
C 4.4842 -2.6051 -1.6158
H -2.8590 2.3607 1.9591
H -2.6768 2.8928 -1.0339
H -3.2280 -1.6338 -2.3888
C -0.6111 -0.2362 0.8777

**O=C(Nc1csc2ccccc12)[C@H]1CCSC1, C13H13NOS2**

Frequencies (harmonic, cm-1): 16, 34, 55, 63, 108, 150, 156, 194, 203, 210, 262, 316, 322, 398, 418, 479, 485, 500, 502, 510, 553, 614, 616, 699, 707, 722, 737, 761, 768, 791, 808, 809, 851, 857, 894, 905, 927, 951, 990, 995, 1011, 1034, 1043, 1069, 1077, 1110, 1120, 1162, 1169, 1184, 1196, 1216, 1241, 1258, 1284, 1305, 1317, 1345, 1351, 1372, 1408, 1470, 1488, 1494, 1498, 1510, 1564, 1581, 1621, 1643, 1746, 3037, 3055, 3068, 3075, 3108, 3129, 3134, 3166, 3188, 3199, 3211, 3286, 3651
Zero-point energy: 148.0 kcal/mol
Entropy at 298.15 K (vibrations below 60 cm^-1 counted as 60): 520.4 J/(mol K)
Rotational constants (GHz): 0.988, 0.161, 0.145

30
O=C(Nc1csc2ccccc12)[C@H]1CCSC1
H -1.8609 -0.1594 -1.8920
S -1.9132 -2.9631 1.9626
C -2.4120 -0.9240 -1.3593
H -5.2680 -2.7337 -1.6411
H 1.2357 3.0433 1.0845
C -1.9357 -1.4527 -0.1504
H 3.6541 4.1832 0.8805
H 3.5322 0.3108 -1.2572
C -0.7368 -1.1330 0.5818
C 3.4792 0.9276 -0.3629
H 1.5311 1.6330 -0.9413
C -0.6017 -1.8643 1.7214
C -3.8861 -2.9195 -0.0248
C 2.0509 1.3448 -0.0236
C 3.1526 3.5196 0.1808
C -3.6035 -1.3902 -1.8818
H 2.6174 2.2312 1.8312
H 2.6385 4.1216 -0.5662
C -2.6818 -2.4492 0.5026
C -4.3383 -2.3834 -1.2166
H 3.9079 0.3854 0.4771
H -0.1245 0.3133 -0.7446
S 4.3957 2.4739 -0.6533
C 2.1956 2.5667 0.8836
N 0.1409 -0.1555 0.1025
C 1.3128 0.2278 0.6892
H 0.2057 -1.8094 2.4277
H -4.4500 -3.6856 0.4883
H -3.9739 -0.9874 -2.8134
O 1.7362 -0.2718 1.7147